# Calculated deprotonation enthalpies (gas phase, 298.15 K, ±0.4 kcal/mol)

## CC=CCOP(=O)(O)O

ion formed,atom,deprotonation enthalpy (kcal/mol)
CC=CCOP(=O)([O-])O,O,328.2

## FCS

ion formed,atom,deprotonation enthalpy (kcal/mol)
FC[S-],S,345.9